Bond dissociation enthalpies (computed, gas phase, 298.15 K, ±2 kJ/mol)

**C=Cc1nccc(S(C)(=O)=O)n1**

bond  radicals formed                                    bond dissociation enthalpy (kJ/mol)
C-C   vinyl radical ([CH]=C) + CS(=O)(=O)c1ccn[c]n1      486.3
C-S   C=Cc1n[c]ccn1 + C[S](=O)=O                         308.9
C-S   C=Cc1nccc([S](=O)=O)n1 + methyl radical ([CH3])    306.4
C-H   [CH]=Cc1nccc(S(C)(=O)=O)n1 + hydrogen atom ([H])   471.6
C-H   C=[C]c1nccc(S(C)(=O)=O)n1 + hydrogen atom ([H])    454.3
C-H   C=Cc1n[c]cc(S(C)(=O)=O)n1 + hydrogen atom ([H])    446.8
C-H   C=Cc1nc[c]c(S(C)(=O)=O)n1 + hydrogen atom ([H])    491.1
C-H   [CH2]S(=O)(=O)c1ccnc(C=C)n1 + hydrogen atom ([H])  438.6

**C=Cc1nccc(S)n1**

bond  radicals formed                          bond dissociation enthalpy (kJ/mol)
C-C   vinyl radical ([CH]=C) + Sc1ccn[c]n1     481.2
C-S   C=Cc1n[c]ccn1 + sulfanyl radical ([SH])  354.4
C-H   [CH]=Cc1nccc(S)n1 + hydrogen atom ([H])  472.2
C-H   C=[C]c1nccc(S)n1 + hydrogen atom ([H])   470.6
C-H   C=Cc1n[c]cc(S)n1 + hydrogen atom ([H])   446.4
C-H   C=Cc1nc[c]c(S)n1 + hydrogen atom ([H])   481.6
S-H   C=Cc1nccc([S])n1 + hydrogen atom ([H])   372.8

**C=Cc1nccc(SC)n1**

bond  radicals formed                            bond dissociation enthalpy (kJ/mol)
C-C   vinyl radical ([CH]=C) + CSc1ccn[c]n1      479.9
C-S   C=Cc1n[c]ccn1 + C[S]                       354.3
C-S   C=Cc1nccc([S])n1 + methyl radical ([CH3])  323.6
C-H   [CH]=Cc1nccc(SC)n1 + hydrogen atom ([H])   470.6
C-H   C=[C]c1nccc(SC)n1 + hydrogen atom ([H])    470.4
C-H   C=Cc1n[c]cc(SC)n1 + hydrogen atom ([H])    447.4
C-H   C=Cc1nc[c]c(SC)n1 + hydrogen atom ([H])    481.3
C-H   [CH2]Sc1ccnc(C=C)n1 + hydrogen atom ([H])  398.3

**CC(=O)Nc1ccnc(Br)n1**

bond  radicals formed                                bond dissociation enthalpy (kJ/mol)
C-C   methyl radical ([CH3]) + O=[C]Nc1ccnc(Br)n1    376.0
C-N   acetyl radical (C[C]=O) + [NH]c1ccnc(Br)n1     384.1
C-N   CC([NH])=O + Brc1n[c]ccn1                      472.4
C-Br  CC(=O)Nc1ccn[c]n1 + bromine atom ([Br])        326.1
C-H   [CH2]C(=O)Nc1ccnc(Br)n1 + hydrogen atom ([H])  410.0
N-H   CC(=O)[N]c1ccnc(Br)n1 + hydrogen atom ([H])    459.7
C-H   CC(=O)Nc1[c]cnc(Br)n1 + hydrogen atom ([H])    484.8
C-H   CC(=O)Nc1c[c]nc(Br)n1 + hydrogen atom ([H])    454.1

**CC(=O)Nc1ccnc(C2CC2)n1**

bond  radicals formed                                   bond dissociation enthalpy (kJ/mol)
C-C   methyl radical ([CH3]) + O=[C]Nc1ccnc(C2CC2)n1    372.7
C-N   acetyl radical (C[C]=O) + [NH]c1ccnc(C2CC2)n1     380.8
C-N   CC([NH])=O + [c]1ccnc(C2CC2)n1                    465.6
C-C   CC(=O)Nc1ccn[c]n1 + [CH]1CC1                      476.0
C-H   [CH2]C(=O)Nc1ccnc(C2CC2)n1 + hydrogen atom ([H])  410.0
N-H   CC(=O)[N]c1ccnc(C2CC2)n1 + hydrogen atom ([H])    454.4
C-H   CC(=O)Nc1[c]cnc(C2CC2)n1 + hydrogen atom ([H])    484.0
C-H   CC(=O)Nc1c[c]nc(C2CC2)n1 + hydrogen atom ([H])    448.1
C-H   CC(=O)Nc1ccnc([C]2CC2)n1 + hydrogen atom ([H])    434.3
C-H   CC(=O)Nc1ccnc(C2[CH]C2)n1 + hydrogen atom ([H])   456.4

**CC(=O)Nc1ccnc(CN)n1**

bond  radicals formed                                 bond dissociation enthalpy (kJ/mol)
C-C   methyl radical ([CH3]) + NCc1nccc(N[C]=O)n1     373.7
C-N   acetyl radical (C[C]=O) + [NH]c1ccnc(CN)n1      380.6
C-N   CC([NH])=O + NCc1n[c]ccn1                       466.9
C-C   CC(=O)Nc1ccn[c]n1 + [CH2]N                      397.7
C-N   [CH2]c1nccc(NC(C)=O)n1 + amino radical ([NH2])  320.8
C-H   [CH2]C(=O)Nc1ccnc(CN)n1 + hydrogen atom ([H])   410.4
N-H   CC(=O)[N]c1ccnc(CN)n1 + hydrogen atom ([H])     453.6
C-H   CC(=O)Nc1[c]cnc(CN)n1 + hydrogen atom ([H])     483.3
C-H   CC(=O)Nc1c[c]nc(CN)n1 + hydrogen atom ([H])     449.4
C-H   CC(=O)Nc1ccnc([CH]N)n1 + hydrogen atom ([H])    321.2
N-H   CC(=O)Nc1ccnc(C[NH])n1 + hydrogen atom ([H])    418.3